**Enthalpies of homolysis of COC(=O)C(C)(C)CN, calculated (gas phase, 298.15 K, ±0.5 kcal/mol)**

bond: radicals formed | enthalpy of homolysis (kcal/mol)
C-O: [CH3] + CC(C)(CN)C([O])=O | 87.2
C-O: C[O] + CC(C)([C]=O)CN | 99.8
C-C: CO[C]=O + C[C](C)CN | 91.9
C-C: COC(=O)[C](C)CN + [CH3] | 82.4
C-C: COC(=O)[C](C)C + [CH2]N | 73.7
C-N: [CH2]C(C)(C)C(=O)OC + [NH2] | 87.4
C-H: [CH2]OC(=O)C(C)(C)CN + [H] | 99.3
C-H: [CH2]C(C)(CN)C(=O)OC + [H] | 102.1
C-H: COC(=O)C(C)(C)[CH]N + [H] | 92.3
N-H: COC(=O)C(C)(C)C[NH] + [H] | 100.3